**Conformers, calculated (isolated molecules, atoms numbered as in the SMILES, hydrogens last, ±0.4 kJ/mol)**

O=C(Oc1cncnn1)[C@]12CC[C@H](B(O)O)[C@H](CO)C[C@H]1O2:

conformer: shape, energy above the lowest (kJ/mol)
1: O1-C2-O3-C4 -5°; C2-O3-C4-C5 57°; O1-C2-C10-C11 -170°; C12-C13-B14-O15 -3°; C13-B14-O15-H30 -9°, 0.00
2: O1-C2-O3-C4 -2°; C2-O3-C4-C5 60°; O1-C2-C10-C11 -157°; C12-C13-B14-O15 91°; C13-B14-O15-H30 10°, 1.77
3: O1-C2-O3-C4 -135°; C2-O3-C4-C5 -155°; O1-C2-C10-C11 49°; C12-C13-B14-O15 -70°; C13-B14-O15-H30 180°, 12.29
4: O1-C2-O3-C4 -1°; C2-O3-C4-C5 97°; O1-C2-C10-C11 18°; C12-C13-B14-O15 21°; C13-B14-O15-H30 177°, 13.06
5: O1-C2-O3-C4 -135°; C2-O3-C4-C5 -155°; O1-C2-C10-C11 50°; C12-C13-B14-O15 -142°; C13-B14-O15-H30 -178°, 14.70

O=C(Oc1cncnn1)[C@]12CC[C@H](B(O)O)[C@H](CO)C[C@@H]1O2:

1: O1-C2-O3-C4 5°; C2-O3-C4-C5 -62°; O1-C2-C10-C11 -5°; C12-C13-B14-O15 -173°; C13-B14-O15-H30 -171°, 0.00
2: O1-C2-O3-C4 -9°; C2-O3-C4-C5 119°; O1-C2-C10-C11 -179°; C12-C13-B14-O15 -6°; C13-B14-O15-H30 179°, 0.66
3: O1-C2-O3-C4 1°; C2-O3-C4-C5 -49°; O1-C2-C10-C11 177°; C12-C13-B14-O15 -171°; C13-B14-O15-H30 -171°, 7.19

OCc1ccncc1Cl:

1: H10-O1-C2-C3 -178°; O1-C2-C3-C4 0°, 0.00
2: H10-O1-C2-C3 75°; O1-C2-C3-C4 7°, 0.97

15
OCc1ccncc1Cl conformer 1, 0.00 kJ/mol
O -1.0253 -0.8711 2.1885
C -1.2380 -0.9708 0.7944
C -0.2039 -0.1520 0.0834
C 0.7797 0.5599 0.7597
C 1.7096 1.2925 0.0328
N 1.7251 1.3631 -1.3002
C 0.7834 0.6844 -1.9536
C -0.1827 -0.0725 -1.3049
Cl -1.3639 -0.9198 -2.2461
H -1.6714 -1.4239 2.6286
H -1.1625 -2.0073 0.4524
H -2.2314 -0.6072 0.5156
H 0.8112 0.5358 1.8378
H 2.4812 1.8509 0.5458
H 0.7892 0.7377 -3.0342

15
OCc1ccncc1Cl conformer 2, 0.97 kJ/mol
O 0.7323 -2.4828 0.6911
C 0.8921 -1.5546 -0.3596
C 0.2147 -0.2343 -0.0979
C -0.3693 0.0686 1.1264
C -0.9792 1.3034 1.3083
N -1.0470 2.2440 0.3636
C -0.4858 1.9631 -0.8114
C 0.1472 0.7553 -1.0737
Cl 0.8574 0.4995 -2.6315
H -0.1601 -2.8315 0.6559
H 0.5386 -1.9595 -1.3105
H 1.9641 -1.3901 -0.4656
H -0.3343 -0.6535 1.9285
H -1.4334 1.5515 2.2582
H -0.5373 2.7211 -1.5818

COC(=O)CC(=O)/C=C(/O)c1ccc(N)cc1:

1: C1-O2-C3-O4 2°; O2-C3-C5-C6 112°; C3-C5-C6-O7 -41°; C5-C6-C8-C9 -36°; C8-C9-O10-H24 -9°, 0.00
2: C1-O2-C3-O4 1°; O2-C3-C5-C6 -170°; C3-C5-C6-O7 -100°; C5-C6-C8-C9 -157°; C8-C9-O10-H24 -166°, 1.02
3: C1-O2-C3-O4 -6°; O2-C3-C5-C6 -82°; C3-C5-C6-O7 -1°; C5-C6-C8-C9 1°; C8-C9-O10-H24 -180°, 4.72